Conformers (computed, gas phase, atoms numbered as in the SMILES, hydrogens last, from a machine-learned potential, ±0.004 eV)

C=C[C@H](O)OC(=O)CCc1ccccc1:

conformer	shape	ΔE (eV)
1	C1-C2-C3-O4 143°; C2-C3-O4-H20 170°; C2-C3-O5-C6 -169°; C3-O5-C6-O7 -7°; O5-C6-C8-C9 -102°; hydrogen bond O4-H···O7 2.21 Å	0.000
2	C1-C2-C3-O4 -10°; C2-C3-O4-H20 172°; C2-C3-O5-C6 -173°; C3-O5-C6-O7 -3°; O5-C6-C8-C9 153°; hydrogen bond O4-H···O7 2.15 Å	0.001
3	C1-C2-C3-O4 -128°; C2-C3-O4-H20 173°; C2-C3-O5-C6 -176°; C3-O5-C6-O7 -2°; O5-C6-C8-C9 -157°; hydrogen bond O4-H···O7 2.12 Å	0.006
4	C1-C2-C3-O4 -9°; C2-C3-O4-H20 171°; C2-C3-O5-C6 -174°; C3-O5-C6-O7 -1°; O5-C6-C8-C9 178°; hydrogen bond O4-H···O7 2.15 Å	0.014
5	C1-C2-C3-O4 129°; C2-C3-O4-H20 170°; C2-C3-O5-C6 -172°; C3-O5-C6-O7 -5°; O5-C6-C8-C9 -52°; hydrogen bond O4-H···O7 2.16 Å	0.021

CC(C)N1COC[C@H](C(C)(C)C)[C@H]2C[C@H]2C1:

conformer	shape	ΔE (eV)
1	C1-C2-N4-C5 70°; C7-C8-C9-C10 -52°	0.000
2	C1-C2-N4-C5 -52°; C7-C8-C9-C10 170°	0.045
3	C1-C2-N4-C5 -78°; C7-C8-C9-C10 51°	0.089
4	C1-C2-N4-C5 -73°; C7-C8-C9-C10 52°	0.160
5	C1-C2-N4-C5 -159°; C7-C8-C9-C10 61°	0.188

CC(C)N1COC[C@H](C(C)(C)C)[C@H]2C[C@@H]2C1:

conformer	shape	ΔE (eV)
1	C1-C2-N4-C5 -86°; C7-C8-C9-C10 56°	0.000
2	C1-C2-N4-C5 154°; C7-C8-C9-C10 172°	0.020
3	C1-C2-N4-C5 -80°; C7-C8-C9-C10 55°	0.021
4	C1-C2-N4-C5 -164°; C7-C8-C9-C10 56°	0.083
5	C1-C2-N4-C5 -61°; C7-C8-C9-C10 -174°	0.147

CC(C)N1COC[C@H](C(C)(C)C)[C@@H]2C[C@H]2C1:

conformer	shape	ΔE (eV)
1	C1-C2-N4-C5 150°; C7-C8-C9-C10 55°	0.000
2	C1-C2-N4-C5 61°; C7-C8-C9-C10 -65°	0.035

CC(C)N1COC[C@H](C(C)(C)C)[C@@H]2C[C@@H]2C1:

conformer	shape	ΔE (eV)
1	C1-C2-N4-C5 162°; C7-C8-C9-C10 -175°	0.000
2	C1-C2-N4-C5 42°; C7-C8-C9-C10 -54°	0.037
3	C1-C2-N4-C5 152°; C7-C8-C9-C10 -56°	0.102
4	C1-C2-N4-C5 -161°; C7-C8-C9-C10 47°	0.104
5	C1-C2-N4-C5 -45°; C7-C8-C9-C10 47°	0.128

C[P@](C[Si](C)(C)C)c1c(CN)ccc2c([N+](=O)[O-])nncc12:

conformer	shape	ΔE (eV)
1	C1-P2-C3-Si4 -178°; P2-C3-Si4-C5 58°; C1-P2-C8-C9 -120°; C8-C9-C10-N11 -94°; C9-C10-N11-H39 -171°	0.000
2	C1-P2-C3-Si4 -170°; P2-C3-Si4-C5 63°; C1-P2-C8-C9 -122°; C8-C9-C10-N11 -85°; C9-C10-N11-H39 178°	0.020
3	C1-P2-C3-Si4 -170°; P2-C3-Si4-C5 -164°; C1-P2-C8-C9 50°; C8-C9-C10-N11 -99°; C9-C10-N11-H39 54°	0.033
4	C1-P2-C3-Si4 100°; P2-C3-Si4-C5 -56°; C1-P2-C8-C9 -121°; C8-C9-C10-N11 -88°; C9-C10-N11-H39 72°	0.043
5	C1-P2-C3-Si4 97°; P2-C3-Si4-C5 65°; C1-P2-C8-C9 -123°; C8-C9-C10-N11 -86°; C9-C10-N11-H39 -171°	0.045